Geometry, computed (isolated molecules, Å, at the energy minimum)

C[Si](C)(C)[C@@H](N)C(=O)NCC(=O)O, C7H16N2O3Si:

29
C[Si](C)(C)[C@@H](N)C(=O)NCC(=O)O
H 3.0835 1.0382 -2.3836
H 1.2215 1.6445 -1.0901
O 2.5076 -1.8925 -0.9774
O 0.0447 -1.1780 -1.7504
H -2.4337 0.4653 3.0917
C 0.5594 -0.2542 1.8314
H -1.9657 -2.3516 1.8517
H -2.9229 -1.7635 0.4912
H -1.3587 2.5024 0.2110
H -1.1259 2.5721 -1.3948
C -2.2434 0.9454 2.1304
H -1.9268 0.3644 -1.1855
H 0.5063 -0.6249 2.8563
Si -1.1459 -0.1558 1.0914
C 2.4185 0.2106 -2.1631
H 1.5935 -1.8290 -1.3354
N 1.2400 0.7201 -1.4915
H -3.2101 1.1188 1.6546
H 2.1129 -0.2677 -3.0952
C 3.1973 -0.8051 -1.3309
C 0.1201 -0.0062 -1.3599
H 1.2056 -0.9298 1.2684
N -0.8233 2.1075 -0.5486
C -1.9108 -1.8371 0.8912
O 4.3477 -0.6465 -1.0265
H 1.0371 0.7263 1.8578
C -1.0216 0.6580 -0.6428
H -1.3214 -2.4447 0.2054
H -1.7856 1.9127 2.3432

Rotational constants (GHz): 1.154, 0.423, 0.392

C=Cc1cc2ncoc2cc1NC(=O)n1cnc(B(O)O)n1, C12H10BN5O4:

32
C=Cc1cc2ncoc2cc1NC(=O)n1cnc(B(O)O)n1
H 5.0135 -3.1816 -1.5125
H 0.5356 -0.4039 -0.0979
H 2.2949 -0.5735 3.3680
H 1.6153 0.5837 1.3678
O -1.4165 0.5898 -2.3458
N -0.2910 0.0986 -0.3900
H -0.7976 1.4991 3.9117
H 0.5588 -0.5507 4.0062
O 4.1806 -2.9859 -3.7875
C -1.0799 0.7212 0.5964
C -2.5282 1.8274 2.6686
C -1.2388 1.3860 2.9325
C -0.5130 0.0931 -1.7182
H 3.6427 -2.7712 -4.5559
H -0.1472 -0.4869 -4.4265
H -5.4247 3.0793 2.9276
N 0.5152 -0.6235 -2.4077
H -2.7945 1.0866 -0.6705
C -3.0466 1.7134 1.3869
N 1.6804 -1.5325 -4.0082
O -4.3099 2.2343 1.3977
N 1.5783 -1.1798 -1.7790
C -0.5045 0.8281 1.8899
C 0.5973 -0.8460 -3.7391
O 4.1934 -2.6880 -1.4440
B 3.6150 -2.5057 -2.6527
C -4.4746 2.6329 2.6928
C 1.2633 -0.2869 3.2289
N -3.4856 2.4329 3.4886
C 2.2629 -1.7209 -2.7723
C 0.8743 0.3630 2.1294
C -2.3688 1.1676 0.3147

Rotational constants (GHz): 0.676, 0.127, 0.107

F[C@@H]1C[C@H]1C(F)(F)F, C4H4F4:

12
F[C@@H]1C[C@H]1C(F)(F)F
H 0.1990 0.0946 -1.5999
H -1.3268 -0.9248 0.9134
F -0.3006 1.3856 1.3885
C -0.6939 -1.0931 0.0564
C 0.0446 0.0898 -0.5319
F 0.9203 2.2296 -0.1752
H 1.1761 -0.7181 1.2145
F 1.5814 -1.7821 -0.4720
C -0.1356 1.4434 0.0584
C 0.7716 -0.9535 0.2425
F -1.2073 2.0649 -0.4456
H -1.0288 -1.8363 -0.6493

Rotational constants (GHz): 3.838, 1.340, 1.244

O=[N+]([O-])CC(=S)OCc1ccc([N+](=O)[O-])cc1, C9H8N2O5S:

25
O=[N+]([O-])CC(=S)OCc1ccc([N+](=O)[O-])cc1
N 1.1679 -1.7072 -3.0292
H 0.1997 -3.3946 -2.2626
N 1.4658 1.5298 3.7163
C 1.4041 1.0767 1.3010
H -2.4595 0.9202 1.4107
O 1.9245 -1.4519 -2.1051
H -2.5003 0.2091 -0.8586
O -0.8474 -0.3603 -1.9678
C -0.7095 0.7904 0.1747
O 0.8284 1.7174 4.7421
H -1.1715 1.3878 3.4920
H 2.4819 1.1085 1.3014
C -0.0910 -2.4345 -2.6728
C -1.3803 0.9835 1.3796
H 1.2091 0.6683 -0.7895
H -1.5569 1.4807 -1.6764
C -0.6747 1.2373 2.5471
O 2.6849 1.5366 3.6403
C -0.8806 -1.6514 -1.6542
H -0.6572 -2.5514 -3.5922
C 0.6832 0.8392 0.1392
C -1.4986 0.5697 -1.0856
O 1.3523 -1.4308 -4.2008
C 0.7088 1.2768 2.4830
S -1.6833 -2.3500 -0.4327

Rotational constants (GHz): 0.797, 0.219, 0.194